# Reaction energies (calculated, isolated molecules, 298.15 K, ±0.7 kcal/mol)

reaction: type | reaction enthalpy (kcal/mol) | Gibbs energy of reaction (kcal/mol)
CC(O)CC(O)C=CF = C=CCC(O)C=CF + water, O: reverse of the addition of water to the C=C bond | 13.7 | 2.1
OC(C=CF)CCCCl = C=CCC(O)C=CF + hydrogen chloride, Cl: reverse of the addition of hydrogen chloride to the C=C bond | 14.0 | 2.7
OC(C=CCC1CC=CCC1)C1CCC1 = C=CCC=CC(O)C1CCC1 + 1,3-butadiene, C=CC=C: reverse of the Diels-Alder reaction with 1,3-butadiene | 39.3 | 23.9
OCCCC=CC(O)C1CCC1 = C=CCC=CC(O)C1CCC1 + water, O: reverse of the addition of water to the C=C bond | 10.1 | -2.4
C=CCC=CC(O)(Cl)Oc1ccccc1 + hydrogen chloride, Cl = C=CCC=CC(O)Oc1ccccc1 + chlorine, ClCl: reverse of the chlorination of a saturated carbon | 31.4 | 30.6
C=CCCC(Cl)C(O)Oc1ccccc1 = C=CCC=CC(O)Oc1ccccc1 + hydrogen chloride, Cl: reverse of the addition of hydrogen chloride to the C=C bond | 16.6 | 5.1
CS(=O)C(O)C=CCC(Br)CBr = C=CCC=CC(O)S(C)=O + bromine, BrBr: reverse of the addition of bromine to the C=C bond | 28.1 | 16.2
C=CC(Cl)C=CC(O)S(C)=O + hydrogen chloride, Cl = C=CCC=CC(O)S(C)=O + chlorine, ClCl: reverse of the chlorination of a saturated carbon | 28.8 | 28.3
C=CCC(=O)O + CC#CC(C)O = CC#CC(O)C=CCC(=O)O + methane, C: reverse of the exchange of groups with methane | -3.6 | -1.1
CC#CC(=O)C=CCC(=O)O + hydrogen, [H][H] = CC#CC(O)C=CCC(=O)O: reverse of the loss of hydrogen from the alcohol | -11.4 | -2.7
CC#CC(O)C1CC=CCC1CF = CC#CC(O)C=CCF + 1,3-butadiene, C=CC=C: reverse of the Diels-Alder reaction with 1,3-butadiene | 41.8 | 26.2
CC#CC(O)C(Br)C(Br)CF = CC#CC(O)C=CCF + bromine, BrBr: reverse of the addition of bromine to the C=C bond | 28.7 | 16.5
C=CC(O)C#CC + COc1ccc(C)cc1 = CC#CC(O)C=Cc1ccc(OC)cc1 + methane, C: reverse of the exchange of groups with methane | -7.9 | -4.7
CC#CC(O)C=Cc1ccc(OC)c([N+](=O)[O-])c1 + water, O = CC#CC(O)C=Cc1ccc(OC)cc1 + nitric acid, O[N+](=O)[O-]: reverse of the nitration of the aromatic ring with nitric acid | 24.8 | 23.3
CC#CCC(Br)C(O)CF = CC#CC=CC(O)CF + hydrogen bromide, Br: reverse of the addition of hydrogen bromide to the C=C bond | 15.0 | 3.8
CC#CC1CC=CCC1C(O)CF = CC#CC=CC(O)CF + 1,3-butadiene, C=CC=C: reverse of the Diels-Alder reaction with 1,3-butadiene | 37.1 | 22.3
CC#CCC(Cl)C(O)S = CC#CC=CC(O)S + hydrogen chloride, Cl: reverse of the addition of hydrogen chloride to the C=C bond | 13.5 | 2.4
CC#CCC(Br)C(O)S = CC#CC=CC(O)S + hydrogen bromide, Br: reverse of the addition of hydrogen bromide to the C=C bond | 15.2 | 4.0
CC#CC1CC=CCC1C(O)c1ccc(C)cc1 = CC#CC=CC(O)c1ccc(C)cc1 + 1,3-butadiene, C=CC=C: reverse of the Diels-Alder reaction with 1,3-butadiene | 38.9 | 23.7
CC#CC=CC(=O)c1ccc(C)cc1 + hydrogen, [H][H] = CC#CC=CC(O)c1ccc(C)cc1: reverse of the loss of hydrogen from the alcohol | -11.0 | -1.9
CC(=O)C(O)C(Br)C(Br)C1CCC1 = CC(=O)C(O)C=CC1CCC1 + bromine, BrBr: reverse of the addition of bromine to the C=C bond | 28.6 | 16.1
CC(=O)C(O)CC(Br)C1CCC1 = CC(=O)C(O)C=CC1CCC1 + hydrogen bromide, Br: reverse of the addition of hydrogen bromide to the C=C bond | 18.7 | 7.0
ethane, CC + O=CC=CC(O)C=O = CC(=O)C(O)C=CC=O + methane, C: reverse of the exchange of groups with methane | -11.0 | -10.4
CC(=O)C(O)C(Br)C(Br)C=O = CC(=O)C(O)C=CC=O + bromine, BrBr: reverse of the addition of bromine to the C=C bond | 21.9 | 9.5